Geometry and vibrations of O=C(C[C@@H]1CO1)OO[N+](=O)[O-], C4H5NO6, computed (isolated molecules, Å, at the energy minimum)

Vibrational wavenumbers, cm⁻¹: 25, 45, 74, 90, 113, 160, 308, 333, 358, 377, 426, 520, 578, 661, 729, 759, 804, 811, 874, 904, 951, 965, 981, 1082, 1103, 1145, 1166, 1175, 1256, 1295, 1330, 1348, 1452, 1466, 1538, 1787, 1873, 3057, 3117, 3124, 3165, 3214
Zero-point energy: 66.5 kcal/mol
Entropy at 298.15 K (vibrations below 60 cm^-1 counted as 60): 430.6 J/(mol K)
Rotational constants (GHz): 4.043, 0.479, 0.474

16
O=C(C[C@@H]1CO1)OO[N+](=O)[O-]
H -0.59 1.47 0.08
O 1.07 -1.29 -0.15
H -1.83 1.84 2.20
H -0.84 -1.09 1.79
C 0.57 -0.25 -0.43
C -1.47 0.87 2.55
O 2.16 0.02 -2.07
O 0.55 -1.23 -3.12
N 1.72 -1.02 -3.05
C -0.82 -0.02 1.60
O 1.02 0.57 -1.46
H -1.97 0.47 3.42
O -0.05 0.72 2.53
C -0.66 0.38 0.16
O 2.67 -1.47 -3.60
H -1.51 0.04 -0.43